**Computed enthalpies of homolysis (gas phase, 298.15 K, some bonds left out, machine-learned potential, ±0.5 kcal/mol)**

CC(C)c1conn1

bond	radicals formed	enthalpy of homolysis (kcal/mol)
C-C	isopropyl radical (C[CH]C) + [c]1conn1	112.1
C-H	[CH2]C(C)c1conn1 + hydrogen atom ([H])	102.1
C-H	C[C](C)c1conn1 + hydrogen atom ([H])	87.4
C-C	methyl radical ([CH3]) + C[CH]c1conn1	79.1

C#CCC=S

bond	radicals formed	enthalpy of homolysis (kcal/mol)
C-H	[C]#CCC=S + hydrogen atom ([H])	133.7
C-C	[C]#C + [CH2]C=S	103.6
C-H	C#CC[C]=S + hydrogen atom ([H])	93.2
C-H	C#C[CH]C=S + hydrogen atom ([H])	74.1
C-C	C#C[CH2] + [CH]=S	72.3

COCC=CN(C)CN(C)C

bond	radicals formed	enthalpy of homolysis (kcal/mol)
C-H	COC[C]=CN(C)CN(C)C + hydrogen atom ([H])	111.2
C-H	COCC=[C]N(C)CN(C)C + hydrogen atom ([H])	107.1
C-C	[CH2]OC + [CH]=CN(C)CN(C)C	99.1
C-N	[CH]=CCOC + C[N]CN(C)C	97.3
C-H	[CH2]OCC=CN(C)CN(C)C + hydrogen atom ([H])	95.4
C-H	[CH2]N(C)CN(C)C=CCOC + hydrogen atom ([H])	92.5
C-H	[CH2]N(C=CCOC)CN(C)C + hydrogen atom ([H])	92.0
C-H	COCC=CN(C)[CH]N(C)C + hydrogen atom ([H])	91.7
C-O	methyl radical ([CH3]) + CN(C)CN(C)C=CC[O]	84.0
C-H	CO[CH]C=CN(C)CN(C)C + hydrogen atom ([H])	83.2
C-N	C[N]CN(C)C=CCOC + methyl radical ([CH3])	80.2
C-N	[CH2]N(C)C=CCOC + C[N]C	73.4
C-N	COCC=C[N]CN(C)C + methyl radical ([CH3])	70.9
C-O	methoxy radical (C[O]) + [CH2]C=CN(C)CN(C)C	69.8
C-N	C[N]C=CCOC + [CH2]N(C)C	64.0

CC(=O)Oc1ccc(-c2ccccc2)s1

bond	radicals formed	enthalpy of homolysis (kcal/mol)
C-C	CC(=O)Oc1cc[c]s1 + phenyl radical ([c]1ccccc1)	123.2
C-H	CC(=O)Oc1[c]cc(-c2ccccc2)s1 + hydrogen atom ([H])	116.2
C-H	CC(=O)Oc1c[c]c(-c2ccccc2)s1 + hydrogen atom ([H])	114.7
C-H	CC(=O)Oc1ccc(-c2cc[c]cc2)s1 + hydrogen atom ([H])	113.1
C-H	CC(=O)Oc1ccc(-c2c[c]ccc2)s1 + hydrogen atom ([H])	112.7
C-H	CC(=O)Oc1ccc(-c2[c]cccc2)s1 + hydrogen atom ([H])	112.5
C-O	CC([O])=O + [c]1ccc(-c2ccccc2)s1	99.6
C-H	[CH2]C(=O)Oc1ccc(-c2ccccc2)s1 + hydrogen atom ([H])	98.0
C-C	methyl radical ([CH3]) + O=[C]Oc1ccc(-c2ccccc2)s1	93.4
C-O	acetyl radical (C[C]=O) + [O]c1ccc(-c2ccccc2)s1	56.2

CN1CCOC(Br)C1

bond	radicals formed	enthalpy of homolysis (kcal/mol)
C-H	CN1C[CH]OC(Br)C1 + hydrogen atom ([H])	99.0
C-H	CN1CCO[C](Br)C1 + hydrogen atom ([H])	97.8
C-H	[CH2]N1CCOC(Br)C1 + hydrogen atom ([H])	93.3
C-H	CN1[CH]COC(Br)C1 + hydrogen atom ([H])	92.8
C-N	methyl radical ([CH3]) + BrC1C[N]CCO1	81.2
C-Br	CN1C[CH]OCC1 + bromine atom ([Br])	70.3

[N-]=[N+]=NCC(=O)CS

bond	radicals formed	enthalpy of homolysis (kcal/mol)
S-H	[N-]=[N+]=NCC(=O)C[S] + hydrogen atom ([H])	88.1
C-H	[N-]=[N+]=NCC(=O)[CH]S + hydrogen atom ([H])	81.0
C-H	[N-]=[N+]=N[CH]C(=O)CS + hydrogen atom ([H])	80.1
C-C	[N-]=[N+]=NC[C]=O + [CH2]S	77.0
C-C	[CH2]N=[N+]=[N-] + O=[C]CS	73.7
C-S	[CH2]C(=O)CN=[N+]=[N-] + sulfanyl radical ([SH])	68.2
C-N	[N]=[N+]=[N-] + [CH2]C(=O)CS	64.2

CC(O)C(O)C1CCC1

bond	radicals formed	enthalpy of homolysis (kcal/mol)
O-H	CC(O)C([O])C1CCC1 + hydrogen atom ([H])	105.4
O-H	CC([O])C(O)C1CCC1 + hydrogen atom ([H])	105.4
C-H	[CH2]C(O)C(O)C1CCC1 + hydrogen atom ([H])	101.6
C-H	CC(O)C(O)C1C[CH]C1 + hydrogen atom ([H])	100.2
C-H	CC(O)C(O)C1[CH]CC1 + hydrogen atom ([H])	99.6
C-H	CC(O)C(O)[C]1CCC1 + hydrogen atom ([H])	98.7
C-O	C[CH]C(O)C1CCC1 + hydroxyl radical ([OH])	97.1
C-O	CC(O)[CH]C1CCC1 + hydroxyl radical ([OH])	96.6
C-H	C[C](O)C(O)C1CCC1 + hydrogen atom ([H])	93.6
C-H	CC(O)[C](O)C1CCC1 + hydrogen atom ([H])	92.9
C-C	CC(O)[CH]O + [CH]1CCC1	88.5
C-C	methyl radical ([CH3]) + O[CH]C(O)C1CCC1	86.6
C-C	C[CH]O + O[CH]C1CCC1	83.9

CC(=O)Nc1cccc(C(=O)OCC(F)(F)F)c1

bond	radicals formed	enthalpy of homolysis (kcal/mol)
C-F	CC(=O)Nc1cccc(C(=O)OC[C](F)F)c1 + fluorine atom ([F])	126.9
C-H	CC(=O)Nc1cc[c]c(C(=O)OCC(F)(F)F)c1 + hydrogen atom ([H])	114.8
C-H	CC(=O)Nc1[c]c(C(=O)OCC(F)(F)F)ccc1 + hydrogen atom ([H])	114.7
C-H	CC(=O)Nc1[c]ccc(C(=O)OCC(F)(F)F)c1 + hydrogen atom ([H])	113.4
C-H	CC(=O)Nc1c[c]cc(C(=O)OCC(F)(F)F)c1 + hydrogen atom ([H])	113.1
C-N	CC([NH])=O + O=C(OCC(F)(F)F)c1c[c]ccc1	110.3
C-C	CC(=O)Nc1c[c]ccc1 + O=[C]OCC(F)(F)F	109.7
C-O	CC(=O)Nc1cccc([C]=O)c1 + [O]CC(F)(F)F	100.5
C-H	CC(=O)Nc1cccc(C(=O)O[CH]C(F)(F)F)c1 + hydrogen atom ([H])	99.6
C-H	[CH2]C(=O)Nc1cccc(C(=O)OCC(F)(F)F)c1 + hydrogen atom ([H])	98.4
N-H	CC(=O)[N]c1cccc(C(=O)OCC(F)(F)F)c1 + hydrogen atom ([H])	97.9
C-C	[CH2]OC(=O)c1cccc(NC(C)=O)c1 + F[C](F)F	96.2
C-C	methyl radical ([CH3]) + O=[C]Nc1cccc(C(=O)OCC(F)(F)F)c1	88.4
C-O	CC(=O)Nc1cccc(C([O])=O)c1 + [CH2]C(F)(F)F	88.1
C-N	acetyl radical (C[C]=O) + [NH]c1cccc(C(=O)OCC(F)(F)F)c1	84.2